**Enthalpies of isomers (computed, gas phase, 298.15 K, from a machine-learned potential, ±0.01 eV)**

**C17H25N3O3**

| isomer | enthalpy above the lowest of these (eV) |
| --- | --- |
| CO[C@@H]1CCC[C@@H]2CC[C@H](C(=O)c3cccnn3)N(CCO)[C@H]21 | 0.000 |
| CO[C@@H]1CCC[C@@H]2CC[C@H](C(=O)c3cccnn3)N(CCO)[C@@H]21 | 0.029 |
| CO[C@@H]1CCC[C@H]2CC[C@@H](C(=O)c3cccnn3)N(CCO)[C@H]21 | 0.056 |
| CO[C@@H]1CCC[C@@H]2CC[C@@H](C(=O)c3cccnn3)N(CCO)[C@H]21 | 0.090 |

**C10H12N2O2**

| isomer | enthalpy above the lowest of these (eV) |
| --- | --- |
| N/C=N\OC(=O)CCc1ccccc1 | 0.000 |
| N/C=N/OC(=O)CCc1ccccc1 | 0.161 |

**C11H14N2O**

| isomer | enthalpy above the lowest of these (eV) |
| --- | --- |
| CC(=O)CC/N=C/c1ccc(N)cc1 | 0.000 |
| CC(=O)CC/N=C\c1ccc(N)cc1 | 0.266 |